Vibrations (computed, gas phase, harmonic):

O=C(N[C@H]1CCCNC1)N1CCCCC1, C11H21N3O:

Frequencies (harmonic, cm-1): 23, 43, 60, 78, 94, 116, 172, 221, 250, 266, 284, 310, 359, 375, 404, 438, 448, 466, 468, 510, 554, 622, 655, 770, 774, 781, 812, 849, 872, 889, 893, 896, 929, 959, 980, 1000, 1004, 1022, 1052, 1071, 1094, 1117, 1131, 1148, 1162, 1173, 1179, 1187, 1192, 1214, 1242, 1261, 1277, 1299, 1304, 1307, 1315, 1323, 1339, 1356, 1374, 1376, 1381, 1388, 1394, 1396, 1411, 1423, 1435, 1483, 1489, 1489, 1495, 1497, 1501, 1510, 1514, 1528, 1530, 1551, 1723, 2904, 2924, 2956, 2996, 3012, 3042, 3043, 3047, 3052, 3063, 3078, 3081, 3086, 3093, 3098, 3099, 3107, 3109, 3137, 3550, 3626
Zero-point energy: 857.6 kJ/mol
Entropy at 298.15 K (vibrations below 60 cm^-1 counted as 60): 505.1 J/(mol K)
Rotational constants (GHz): 1.604, 0.256, 0.241

C[C@H](c1ncncc1C(=O)Nc1ccccc1)[C@H]1CCCNC1, C18H22N4O:

Frequencies (harmonic, cm-1): 10, 23, 32, 46, 60, 72, 76, 116, 134, 159, 196, 204, 230, 237, 251, 267, 297, 317, 344, 351, 374, 395, 412, 434, 452, 494, 515, 517, 558, 576, 589, 617, 626, 638, 702, 719, 756, 767, 773, 805, 816, 828, 846, 860, 870, 891, 908, 920, 922, 944, 959, 980, 985, 996, 1007, 1016, 1017, 1050, 1055, 1058, 1078, 1096, 1114, 1124, 1142, 1148, 1164, 1174, 1175, 1186, 1201, 1204, 1225, 1251, 1264, 1277, 1294, 1310, 1318, 1332, 1346, 1348, 1354, 1357, 1375, 1383, 1387, 1394, 1405, 1409, 1432, 1471, 1479, 1480, 1487, 1490, 1500, 1503, 1504, 1516, 1534, 1568, 1593, 1617, 1646, 1653, 1742, 2995, 3006, 3018, 3022, 3028, 3042, 3063, 3071, 3076, 3088, 3100, 3122, 3135, 3157, 3165, 3189, 3189, 3198, 3212, 3257, 3506, 3626
Zero-point energy: 1001.2 kJ/mol
Entropy at 298.15 K (vibrations below 60 cm^-1 counted as 60): 619.4 J/(mol K)
Rotational constants (GHz): 0.355, 0.149, 0.126

C[C@H](c1ncncc1C(=O)Nc1ccccc1)[C@@H]1CCCNC1, C18H22N4O:

Frequencies (harmonic, cm-1): 10, 15, 26, 36, 70, 84, 88, 120, 151, 166, 197, 207, 223, 248, 262, 292, 312, 324, 346, 351, 380, 413, 424, 460, 463, 502, 515, 517, 557, 587, 601, 626, 646, 658, 703, 725, 751, 767, 796, 806, 820, 837, 845, 854, 874, 884, 910, 920, 920, 941, 958, 978, 984, 1005, 1015, 1016, 1020, 1039, 1050, 1074, 1082, 1096, 1109, 1109, 1120, 1153, 1168, 1173, 1179, 1189, 1190, 1200, 1218, 1230, 1269, 1278, 1296, 1308, 1315, 1322, 1337, 1347, 1355, 1356, 1371, 1384, 1393, 1403, 1408, 1427, 1432, 1471, 1480, 1483, 1490, 1497, 1502, 1507, 1513, 1520, 1534, 1568, 1594, 1616, 1646, 1653, 1744, 2935, 2939, 3023, 3042, 3043, 3046, 3080, 3081, 3083, 3093, 3119, 3126, 3156, 3159, 3162, 3187, 3187, 3196, 3210, 3256, 3516, 3625
Zero-point energy: 1002.9 kJ/mol
Entropy at 298.15 K (vibrations below 60 cm^-1 counted as 60): 608.3 J/(mol K)
Rotational constants (GHz): 0.393, 0.195, 0.157

C[C@H]1O[C@H]2[C@@H](C[C@H]3CCCN[C@H]32)C[C@H](NC(=O)[C@H]2CCCCS2)S1, C18H30N2O2S2:

Frequencies (harmonic, cm-1): 16, 26, 33, 54, 65, 82, 94, 124, 130, 146, 172, 179, 188, 197, 220, 244, 280, 288, 300, 329, 337, 343, 352, 362, 382, 390, 408, 429, 456, 474, 481, 489, 516, 536, 550, 582, 619, 629, 650, 664, 684, 702, 703, 738, 762, 791, 817, 825, 840, 851, 873, 886, 898, 905, 915, 928, 945, 957, 960, 987, 993, 1001, 1020, 1047, 1052, 1058, 1071, 1080, 1089, 1102, 1107, 1112, 1118, 1129, 1134, 1146, 1152, 1166, 1172, 1175, 1183, 1219, 1227, 1236, 1251, 1253, 1266, 1274, 1283, 1294, 1300, 1304, 1304, 1305, 1307, 1329, 1338, 1342, 1354, 1367, 1368, 1371, 1375, 1378, 1380, 1390, 1394, 1397, 1399, 1401, 1405, 1416, 1472, 1476, 1485, 1486, 1487, 1488, 1490, 1500, 1501, 1503, 1503, 1507, 1539, 1730, 3004, 3010, 3013, 3014, 3022, 3029, 3030, 3033, 3035, 3036, 3048, 3052, 3052, 3056, 3058, 3064, 3075, 3076, 3077, 3080, 3088, 3088, 3098, 3106, 3109, 3127, 3134, 3144, 3526, 3557
Zero-point energy: 1244.8 kJ/mol
Entropy at 298.15 K (vibrations below 60 cm^-1 counted as 60): 657.5 J/(mol K)
Rotational constants (GHz): 0.552, 0.092, 0.087

O=C(O)CC#CCc1ccco1, C9H8O3:

Frequencies (harmonic, cm-1): 34, 38, 40, 66, 125, 189, 225, 276, 350, 356, 378, 513, 518, 611, 626, 646, 651, 717, 745, 828, 843, 881, 889, 902, 955, 957, 967, 1032, 1102, 1157, 1163, 1174, 1226, 1229, 1238, 1263, 1313, 1355, 1412, 1431, 1457, 1482, 1551, 1645, 1830, 2340, 3039, 3058, 3073, 3097, 3252, 3265, 3292, 3776
Zero-point energy: 398.2 kJ/mol
Entropy at 298.15 K (vibrations below 60 cm^-1 counted as 60): 448.8 J/(mol K)
Rotational constants (GHz): 2.222, 0.417, 0.353